Reaction energies (computed, isolated molecules, 298.15 K, ±2 kJ/mol):

reaction	type	heat of reaction (kJ/mol)	ΔG (kJ/mol)
CC(O)CCCS = C=CCCCS + O	reverse of the addition of water to the C=C bond	51	5
C=CC(Cl)CCS + Cl = C=CCCCS + ClCl	reverse of the chlorination of a saturated carbon	129	127
SCCCC1CC=CCC1 = C=CCCCS + C=CC=C	reverse of the Diels-Alder reaction with 1,3-butadiene	163	103
CCCCCS = C=CCCCS + [H][H]	reverse of the hydrogenation of the C=C bond	124	90